**Effects of one substituent (computed, isolated molecules, 298.15 K, ±0.5 kcal/mol)**

Bond dissociation enthalpy

{"substituent": "ethynyl", "molecule": "C#CCOC(=O)c1cccc(NC(C)=O)c1", "product": "C#C[CH]OC(=O)c1cccc(NC(C)=O)c1 + [H]", "bond_dissociation_enthalpy_kcal_per_mol": 87.3}
{"substituent": "methoxycarbonyl", "molecule": "COC(=O)COC(=O)c1cccc(NC(C)=O)c1", "product": "COC(=O)[CH]OC(=O)c1cccc(NC(C)=O)c1 + [H]", "bond_dissociation_enthalpy_kcal_per_mol": 93.4}
{"substituent": "aminomethyl", "molecule": "CC(=O)Nc1cccc(C(=O)OCCN)c1", "product": "CC(=O)Nc1cccc(C(=O)O[CH]CN)c1 + [H]", "bond_dissociation_enthalpy_kcal_per_mol": 98.0}
{"substituent": "methylsulfonyl", "molecule": "CC(=O)Nc1cccc(C(=O)OCS(C)(=O)=O)c1", "product": "CC(=O)Nc1cccc(C(=O)O[CH]S(C)(=O)=O)c1 + [H]", "bond_dissociation_enthalpy_kcal_per_mol": 98.6}
{"substituent": "hydroxymethyl", "molecule": "CC(=O)Nc1cccc(C(=O)OCCO)c1", "product": "CC(=O)Nc1cccc(C(=O)O[CH]CO)c1 + [H]", "bond_dissociation_enthalpy_kcal_per_mol": 98.9}
{"substituent": "H", "molecule": "COC(=O)c1cccc(NC(C)=O)c1", "product": "[CH2]OC(=O)c1cccc(NC(C)=O)c1 + [H]", "bond_dissociation_enthalpy_kcal_per_mol": 99.2}
{"substituent": "trifluoromethyl", "molecule": "CC(=O)Nc1cccc(C(=O)OCC(F)(F)F)c1", "product": "CC(=O)Nc1cccc(C(=O)O[CH]C(F)(F)F)c1 + [H]", "bond_dissociation_enthalpy_kcal_per_mol": 99.6}
{"substituent": "fluoro", "molecule": "CC(=O)Nc1cccc(C(=O)OCF)c1", "product": "CC(=O)Nc1cccc(C(=O)O[CH]F)c1 + [H]", "bond_dissociation_enthalpy_kcal_per_mol": 101.3}

Opening of the epoxide with water with O

{"substituent": "methoxycarbonyl", "molecule": "COC(=O)C1CO1", "product": "COC(=O)C(O)CO", "reaction_enthalpy_kcal_per_mol": -26.3}
{"substituent": "methoxymethyl", "molecule": "COCC1CO1", "product": "COCC(O)CO", "reaction_enthalpy_kcal_per_mol": -24.8}
{"substituent": "cyano", "molecule": "N#CC1CO1", "product": "N#CC(O)CO", "reaction_enthalpy_kcal_per_mol": -24.2}
{"substituent": "dimethylamino", "molecule": "CN(C)C1CO1", "product": "CN(C)C(O)CO", "reaction_enthalpy_kcal_per_mol": -23.8}
{"substituent": "allyl", "molecule": "C=CCC1CO1", "product": "C=CCC(O)CO", "reaction_enthalpy_kcal_per_mol": -23.6}
{"substituent": "4-chlorophenyl", "molecule": "Clc1ccc(C2CO2)cc1", "product": "OCC(O)c1ccc(Cl)cc1", "reaction_enthalpy_kcal_per_mol": -21.8}
{"substituent": "vinyl", "molecule": "C=CC1CO1", "product": "C=CC(O)CO", "reaction_enthalpy_kcal_per_mol": -21.6}
{"substituent": "silyl", "molecule": "[SiH3]C1CO1", "product": "OCC(O)[SiH3]", "reaction_enthalpy_kcal_per_mol": -21.0}